## Calculated bonds broken and formed (isolated molecules, 298.15 K, bond dissociation enthalpies in kJ/mol, ±3 kJ/mol)

O=C(O)CCCCCc1ccccc1 + hydrogen chloride (Cl) → O=C(O)CCCCC(Cl)c1ccccc1 + hydrogen ([H][H])
Broken: C-H in O=C(O)CCCCCc1ccccc1 371.5, Cl-H in hydrogen chloride (Cl) 431.1
Formed: C-Cl in O=C(O)CCCCC(Cl)c1ccccc1 306.9, H-H in hydrogen ([H][H]) 435.4
ΔH = 802.6 - 742.3 = 60.3 kJ/mol